**Heats of reaction, calculated (isolated molecules, 298.15 K, from a machine-learned potential, ±0.02 eV)**

| reaction | type | heat of reaction (eV) |
| --- | --- | --- |
| NNc1cc([N+](=O)[O-])ccc1S + O = NNc1ccccc1S + O[N+](=O)[O-] | reverse of the nitration of the aromatic ring with nitric acid | 1.331 |
| NNc1c(S)cccc1[N+](=O)[O-] + O = NNc1ccccc1S + O[N+](=O)[O-] | reverse of the nitration of the aromatic ring with nitric acid | 1.101 |
| NNc1ccc(Cl)cc1S + Cl = NNc1ccccc1S + ClCl | reverse of the chlorination of the aromatic ring | 1.244 |
| NNc1c(S)cccc1Cl + Cl = NNc1ccccc1S + ClCl | reverse of the chlorination of the aromatic ring | 1.166 |
| OC(O)n1cccc1 = O=Cn1cccc1 + O | reverse of the hydration of the carbonyl group | -0.093 |
| O=Cn1cccc1Cl + Cl = O=Cn1cccc1 + ClCl | reverse of the chlorination of the aromatic ring | 1.095 |
| O=Cn1cccc1[N+](=O)[O-] + O = O=Cn1cccc1 + O[N+](=O)[O-] | reverse of the nitration of the aromatic ring with nitric acid | 1.059 |
| O=Cn1ccc([N+](=O)[O-])c1 + O = O=Cn1cccc1 + O[N+](=O)[O-] | reverse of the nitration of the aromatic ring with nitric acid | 1.210 |
| N#CC(O)n1cccc1 = O=Cn1cccc1 + C#N | reverse of the addition of hydrogen cyanide to the carbonyl group | 0.009 |
| COC(O)n1cccc1 = O=Cn1cccc1 + CO | reverse of the addition of methanol to the carbonyl group | 0.113 |
| O=C(O)n1cccc1 + O = O=Cn1cccc1 + OO | reverse of the oxidation of the C(=O)-H group with hydrogen peroxide | 3.610 |
| O=Cn1ccc(Cl)c1 + Cl = O=Cn1cccc1 + ClCl | reverse of the chlorination of the aromatic ring | 1.152 |
| NC(=O)CC(O)S = NC(=O)C=CS + O | reverse of the addition of water to the C=C bond | 0.378 |
| NC(=O)CC(S)Br = NC(=O)C=CS + Br | reverse of the addition of hydrogen bromide to the C=C bond | 0.428 |
| NC(=O)C1CC=CCC1S = NC(=O)C=CS + C=CC=C | reverse of the Diels-Alder reaction with 1,3-butadiene | 1.588 |
| NC(=O)C(O)CS = NC(=O)C=CS + O | reverse of the addition of water to the C=C bond | 0.361 |
| NC(=O)CC(S)Cl = NC(=O)C=CS + Cl | reverse of the addition of hydrogen chloride to the C=C bond | 0.364 |
| N + O=C(O)C=CS = NC(=O)C=CS + O | reverse of the hydrolysis of the C(=O)-N bond | -0.046 |
| NC(=O)CCS = NC(=O)C=CS + [H][H] | reverse of the hydrogenation of the C=C bond | 1.106 |
| C=CS + CC(N)=O = NC(=O)C=CS + C | reverse of the exchange of groups with methane | -0.360 |
| C#CC + CS(=O)(=O)NCF = C#CCS(=O)(=O)NCF + C | reverse of the exchange of groups with methane | 0.028 |
| C#CCS(=O)(=O)NC(F)Cl + Cl = C#CCS(=O)(=O)NCF + ClCl | reverse of the chlorination of a saturated carbon | 1.159 |
| C=CCS(=O)(=O)NCF = C#CCS(=O)(=O)NCF + [H][H] | reverse of the hydrogenation of the C#C bond to C=C | 1.899 |
| C#C + CCS(=O)(=O)NCF = C#CCS(=O)(=O)NCF + C | reverse of the exchange of groups with methane | -0.139 |
| C#CC(Cl)S(=O)(=O)NCF + Cl = C#CCS(=O)(=O)NCF + ClCl | reverse of the chlorination of a saturated carbon | 0.866 |
| CCCC(O)CNC(C)=O = CCCC=CNC(C)=O + O | reverse of the addition of water to the C=C bond | 0.416 |
| CCCCC(O)NC(C)=O = CCCC=CNC(C)=O + O | reverse of the addition of water to the C=C bond | 0.570 |
| CC(=O)O + CCCC=CN = CCCC=CNC(C)=O + O | reverse of the hydrolysis of the C(=O)-N bond | -0.180 |
| CC(=O)NC=CCC(C)Cl + Cl = CCCC=CNC(C)=O + ClCl | reverse of the chlorination of a saturated carbon | 1.411 |
| CCCCC(Cl)NC(C)=O = CCCC=CNC(C)=O + Cl | reverse of the addition of hydrogen chloride to the C=C bond | 0.580 |
| CCCC(Br)CNC(C)=O = CCCC=CNC(C)=O + Br | reverse of the addition of hydrogen bromide to the C=C bond | 0.711 |
| CCCCC(Br)NC(C)=O = CCCC=CNC(C)=O + Br | reverse of the addition of hydrogen bromide to the C=C bond | 0.664 |
| CCCC1CC=CCC1NC(C)=O = CCCC=CNC(C)=O + C=CC=C | reverse of the Diels-Alder reaction with 1,3-butadiene | 1.685 |
| N#CC(Br)CBr = N#CC=CBr + Br | reverse of the addition of hydrogen bromide to the C=C bond | 0.549 |
| N#CC(O)CBr = N#CC=CBr + O | reverse of the addition of water to the C=C bond | 0.381 |
| N#CCCBr = N#CC=CBr + [H][H] | reverse of the hydrogenation of the C=C bond | 1.356 |
| N#CC(Cl)CBr = N#CC=CBr + Cl | reverse of the addition of hydrogen chloride to the C=C bond | 0.430 |
| N#CCC(Cl)Br = N#CC=CBr + Cl | reverse of the addition of hydrogen chloride to the C=C bond | 0.504 |
| N#CC=CCl + Br = N#CC=CBr + Cl | reverse of the exchange of bromine for chlorine | -0.040 |
| N#CCC(Br)Br = N#CC=CBr + Br | reverse of the addition of hydrogen bromide to the C=C bond | 0.571 |
| N#CC(Br)C(Br)Br = N#CC=CBr + BrBr | reverse of the addition of bromine to the C=C bond | 0.760 |
| C#CC1(Cl)NC1C(=O)O + Cl = C#CC1NC1C(=O)O + ClCl | reverse of the chlorination of a saturated carbon | 1.104 |
| C#C + CC1NC1C(=O)O = C#CC1NC1C(=O)O + C | reverse of the exchange of groups with methane | -0.133 |
| C#CC1NC1C + O=CO = C#CC1NC1C(=O)O + C | reverse of the exchange of groups with methane | -0.339 |
| C#CC1NC1C(=O)OC + O = C#CC1NC1C(=O)O + CO | reverse of the esterification with methanol | 0.233 |
| C#CC1NC1(Cl)C(=O)O + Cl = C#CC1NC1C(=O)O + ClCl | reverse of the chlorination of a saturated carbon | 1.066 |
| C#CC1CN1 + O=C=O = C#CC1NC1C(=O)O | reverse of the loss of carbon dioxide | 0.192 |
| C=CC1NC1C(=O)O = C#CC1NC1C(=O)O + [H][H] | reverse of the hydrogenation of the C#C bond to C=C | 1.901 |
| C#CC1NC1C(=O)NC + O = C#CC1NC1C(=O)O + CN | reverse of the condensation of the acid with methylamine | 0.374 |
| CC(=O)N=CC1CC(Cl)C1 + Cl = CC(=O)N=CC1CCC1 + ClCl | reverse of the chlorination of a saturated carbon | 1.365 |
| CCC(C)C=NC(C)=O = CC(=O)N=CC1CCC1 + [H][H] | reverse of the opening of the four-membered ring with hydrogen | 1.531 |
| CCCCC=NC(C)=O = CC(=O)N=CC1CCC1 + [H][H] | reverse of the opening of the four-membered ring with hydrogen | 1.463 |
| C=NC(C)=O + CC1CCC1 = CC(=O)N=CC1CCC1 + C | reverse of the exchange of groups with methane | -0.411 |
| CC(=O)NCC1CCC1 = CC(=O)N=CC1CCC1 + [H][H] | reverse of the hydrogenation of the C=N bond | 1.392 |
| CC + O=CN=CC1CCC1 = CC(=O)N=CC1CCC1 + C | reverse of the exchange of groups with methane | -0.501 |
| CC(=O)N=CC1CCC1Cl + Cl = CC(=O)N=CC1CCC1 + ClCl | reverse of the chlorination of a saturated carbon | 1.382 |
| OCCC1=CCC1Cl + Cl = OCCC1=CCC1 + ClCl | reverse of the chlorination of a saturated carbon | 1.355 |
| OCCC1CCC1Cl = OCCC1=CCC1 + Cl | reverse of the addition of hydrogen chloride to the C=C bond | 0.839 |
| OCCC1CCC1 = OCCC1=CCC1 + [H][H] | reverse of the hydrogenation of the C=C bond | 1.267 |
| OCCC1CCC1O = OCCC1=CCC1 + O | reverse of the addition of water to the C=C bond | 0.665 |
| OCCC1(O)CCC1 = OCCC1=CCC1 + O | reverse of the addition of water to the C=C bond | 0.708 |
| OC(Cl)CC1=CCC1 + Cl = OCCC1=CCC1 + ClCl | reverse of the chlorination of a saturated carbon | 1.492 |
| OCCC1(Br)CCC1Br = OCCC1=CCC1 + BrBr | reverse of the addition of bromine to the C=C bond | 1.436 |
| CC1=CCC1 + CCO = OCCC1=CCC1 + C | reverse of the exchange of groups with methane | -0.141 |
| NC(Cl)OC(=O)C(N)S + Cl = NCOC(=O)C(N)S + ClCl | reverse of the chlorination of a saturated carbon | 1.180 |
| NC(S)C(=O)O + NCO = NCOC(=O)C(N)S + O | reverse of the hydrolysis of the C(=O)-O bond | -0.206 |
| CC(N)S + NCOC=O = NCOC(=O)C(N)S + C | reverse of the exchange of groups with methane | -0.326 |
| CC(=O)OCN + NCS = NCOC(=O)C(N)S + C | reverse of the exchange of groups with methane | -0.152 |
| NCOC(=O)C(N)(S)Cl + Cl = NCOC(=O)C(N)S + ClCl | reverse of the chlorination of a saturated carbon | 1.222 |
| C#Cn1ncnc1CCl + Cl = C#Cn1ncnc1C + ClCl | reverse of the chlorination of a saturated carbon | 1.016 |
| C#Cn1nc([N+](=O)[O-])nc1C + O = C#Cn1ncnc1C + O[N+](=O)[O-] | reverse of the nitration of the aromatic ring with nitric acid | 0.907 |
| C=Cn1ncnc1C = C#Cn1ncnc1C + [H][H] | reverse of the hydrogenation of the C#C bond to C=C | 2.253 |
| C#Cn1nc(Cl)nc1C + Cl = C#Cn1ncnc1C + ClCl | reverse of the chlorination of the aromatic ring | 1.150 |
| NS(=O)(=O)CS(=O)CCl + Cl = CS(=O)CS(N)(=O)=O + ClCl | reverse of the chlorination of a saturated carbon | 1.027 |
| CS(=O)C(Cl)S(N)(=O)=O + Cl = CS(=O)CS(N)(=O)=O + ClCl | reverse of the chlorination of a saturated carbon | 1.003 |